Bonds broken and formed (calculated, gas phase, 298.15 K, bond dissociation enthalpies in kJ/mol, ±3 kJ/mol)

O=C(Cc1ccco1)c1ccc(C(F)(F)F)cc1 + chlorine (ClCl) → O=C(Cc1cc(Cl)co1)c1ccc(C(F)(F)F)cc1 + hydrogen chloride (Cl)
Broken: C-H in O=C(Cc1ccco1)c1ccc(C(F)(F)F)cc1 502, Cl-Cl in chlorine (ClCl) 242
Formed: C-Cl in O=C(Cc1cc(Cl)co1)c1ccc(C(F)(F)F)cc1 421, H-Cl in hydrogen chloride (Cl) 431
ΔH = 744 - 852 = -108 kJ/mol